Calculated bond strengths (gas phase, 298.15 K, ±0.5 kcal/mol):

**COC(=O)c1cscc1C#N**

bond: radicals formed; bond dissociation enthalpy (kcal/mol)
C-O: [CH3] + N#Cc1cscc1C([O])=O; 89.8
C-O: C[O] + N#Cc1cscc1[C]=O; 101.4
C-C: CO[C]=O + N#Cc1[c]csc1; 110.0
C-C: COC(=O)c1[c]csc1 + [C]#N; 135.0
C-H: [CH2]OC(=O)c1cscc1C#N + [H]; 99.7
C-H: COC(=O)c1[c]scc1C#N + [H]; 120.2
C-H: COC(=O)c1cs[c]c1C#N + [H]; 119.5

**COC(=O)c1cscc1C(=O)O**

C-O: [CH3] + [O]C(=O)c1cscc1C(=O)O; 91.5
C-O: C[O] + O=[C]c1cscc1C(=O)O; 102.5
C-C: CO[C]=O + O=C(O)c1[c]csc1; 109.9
C-C: COC(=O)c1[c]csc1 + O=[C]O; 108.8
C-O: COC(=O)c1cscc1[C]=O + [OH]; 111.2
C-H: [CH2]OC(=O)c1cscc1C(=O)O + [H]; 100.1
C-H: COC(=O)c1[c]scc1C(=O)O + [H]; 118.4
C-H: COC(=O)c1cs[c]c1C(=O)O + [H]; 120.3
O-H: COC(=O)c1cscc1C([O])=O + [H]; 112.7

**COC(=O)c1cscc1C(C)(C)C**

C-O: [CH3] + CC(C)(C)c1cscc1C([O])=O; 86.5
C-O: C[O] + CC(C)(C)c1cscc1[C]=O; 97.6
C-C: CO[C]=O + CC(C)(C)c1[c]csc1; 106.3
C-C: COC(=O)c1[c]csc1 + C[C](C)C; 100.2
C-C: COC(=O)c1cscc1[C](C)C + [CH3]; 77.9
C-H: [CH2]OC(=O)c1cscc1C(C)(C)C + [H]; 99.0
C-H: COC(=O)c1[c]scc1C(C)(C)C + [H]; 117.8
C-H: COC(=O)c1cs[c]c1C(C)(C)C + [H]; 116.7
C-H: [CH2]C(C)(C)c1cscc1C(=O)OC + [H]; 101.8

**COC(=O)c1cscc1C(C)C**

C-O: [CH3] + CC(C)c1cscc1C([O])=O; 87.5
C-O: C[O] + CC(C)c1cscc1[C]=O; 99.5
C-C: CO[C]=O + CC(C)c1[c]csc1; 109.9
C-C: COC(=O)c1[c]csc1 + C[CH]C; 104.7
C-C: C[CH]c1cscc1C(=O)OC + [CH3]; 77.2
C-H: [CH2]OC(=O)c1cscc1C(C)C + [H]; 99.0
C-H: COC(=O)c1[c]scc1C(C)C + [H]; 118.3
C-H: COC(=O)c1cs[c]c1C(C)C + [H]; 117.5
C-H: COC(=O)c1cscc1[C](C)C + [H]; 90.9
C-H: [CH2]C(C)c1cscc1C(=O)OC + [H]; 101.7

**COC(=O)c1cscc1C(N)=O**

C-O: [CH3] + NC(=O)c1cscc1C([O])=O; 90.0
C-O: C[O] + NC(=O)c1cscc1[C]=O; 100.6
C-C: CO[C]=O + NC(=O)c1[c]csc1; 109.8
C-C: COC(=O)c1[c]csc1 + N[C]=O; 104.8
C-N: COC(=O)c1cscc1[C]=O + [NH2]; 102.0
C-H: [CH2]OC(=O)c1cscc1C(N)=O + [H]; 99.6
C-H: COC(=O)c1[c]scc1C(N)=O + [H]; 117.9
C-H: COC(=O)c1cs[c]c1C(N)=O + [H]; 120.0
N-H: COC(=O)c1cscc1C([NH])=O + [H]; 114.5

**COC(=O)c1cscc1C=O**

C-O: [CH3] + [O]C(=O)c1cscc1C=O; 88.7
C-O: C[O] + O=[C]c1cscc1C=O; 100.7
C-C: CO[C]=O + O=Cc1[c]csc1; 109.6
C-C: COC(=O)c1[c]csc1 + [CH]=O; 100.7
C-H: [CH2]OC(=O)c1cscc1C=O + [H]; 99.4
C-H: COC(=O)c1[c]scc1C=O + [H]; 118.7
C-H: COC(=O)c1cs[c]c1C=O + [H]; 119.9
C-H: COC(=O)c1cscc1[C]=O + [H]; 92.3